**Computed bond strengths of O=CNNc1nnc[nH]1 (isolated molecules, 298.15 K, ±2 kJ/mol)**

| bond | radicals formed | bond dissociation enthalpy (kJ/mol) |
| --- | --- | --- |
| N-N | [NH]C=O + [NH]c1nnc[nH]1 | 250.0 |
| N-H | O=CN[N]c1nnc[nH]1 + hydrogen atom, [H] | 309.3 |
| C-N | formyl radical, [CH]=O + [NH]Nc1nnc[nH]1 | 310.7 |
| N-H | O=C[N]Nc1nnc[nH]1 + hydrogen atom, [H] | 326.4 |
| N-H | O=CNNC1=NN=C[N]1 + hydrogen atom, [H] | 361.1 |
| C-N | [NH]NC=O + [c]1nnc[nH]1 | 376.2 |
| C-H | O=[C]NNc1nnc[nH]1 + hydrogen atom, [H] | 399.5 |
| C-H | O=CNNc1nn[c][nH]1 + hydrogen atom, [H] | 495.2 |